Bonds broken and formed (computed, isolated molecules, 298.15 K, bond dissociation enthalpies in kJ/mol, from a machine-learned potential, ±2 kJ/mol):

CC(C)(C)C(N)C(=O)OCC1CC1 + N (ammonia) -> CN (methylamine) + CC(C)C(N)C(=O)OCC1CC1; broken C-C in CC(C)(C)C(N)C(=O)OCC1CC1 363.2, N-H in N (ammonia) 448.6; formed C-N in CN (methylamine) 352.4, C-H in CC(C)C(N)C(=O)OCC1CC1 406.6; ΔH 811.8 - 759.0 = 52.8 kJ/mol